## Calculated effects of one substituent (isolated molecules, 298.15 K, ±0.03 eV)

### Bond dissociation enthalpy

substituent,molecule,product,bond dissociation enthalpy (eV)
methyl,CCCOc1cccc(C)c1,CCCOc1[c]ccc(C)c1 + [H],4.894
phenyl,CCCOc1cccc(-c2ccccc2)c1,CCCOc1[c]ccc(-c2ccccc2)c1 + [H],4.897
aminomethyl,CCCOc1cccc(CN)c1,CCCOc1[c]ccc(CN)c1 + [H],4.897
ethynyl,C#Cc1cccc(OCCC)c1,C#Cc1cc[c]c(OCCC)c1 + [H],4.904
bromo,CCCOc1cccc(Br)c1,CCCOc1[c]ccc(Br)c1 + [H],4.917
acetoxy,CCCOc1cccc(OC(C)=O)c1,CCCOc1[c]ccc(OC(C)=O)c1 + [H],4.922
nitro,CCCOc1cccc([N+](=O)[O-])c1,CCCOc1[c]ccc([N+](=O)[O-])c1 + [H],4.933
acetamido,CCCOc1cccc(NC(C)=O)c1,CCCOc1[c]ccc(NC(C)=O)c1 + [H],4.949

### Proton affinity

substituent,molecule,product,proton affinity (eV)
fluoro,Fc1ccc(Cc2ccccc2)nn1,Fc1ccc(Cc2ccccc2)n[nH+]1,9.345
formyl,O=Cc1ccc(Cc2ccccc2)nn1,O=Cc1ccc(Cc2ccccc2)n[nH+]1,9.474
bromo,Brc1ccc(Cc2ccccc2)nn1,Brc1ccc(Cc2ccccc2)n[nH+]1,9.565
ethynyl,C#Cc1ccc(Cc2ccccc2)nn1,C#Cc1ccc(Cc2ccccc2)n[nH+]1,9.781
methylthio,CSc1ccc(Cc2ccccc2)nn1,CSc1ccc(Cc2ccccc2)n[nH+]1,9.873
acetoxy,CC(=O)Oc1ccc(Cc2ccccc2)nn1,CC(=O)Oc1ccc(Cc2ccccc2)n[nH+]1,9.890
acetamido,CC(=O)Nc1ccc(Cc2ccccc2)nn1,CC(=O)Nc1ccc(Cc2ccccc2)n[nH+]1,10.036
isopropyl,CC(C)c1ccc(Cc2ccccc2)nn1,CC(C)c1ccc(Cc2ccccc2)n[nH+]1,10.040

substituent,molecule,product,proton affinity (eV)
chloro,CN(C)CNC(=O)C(N)Cl,CN(C)CNC(=[OH+])C(N)Cl,9.277
hydroxy,CN(C)CNC(=O)C(N)O,CN(C)CNC(=[OH+])C(N)O,9.432
acetamido,CC(=O)NC(N)C(=O)NCN(C)C,CC(=O)NC(N)C(=[OH+])NCN(C)C,9.645
methoxycarbonyl,COC(=O)C(N)C(=O)NCN(C)C,COC(=O)C(N)C(=[OH+])NCN(C)C,9.707
4-methoxyphenyl,COc1ccc(C(N)C(=O)NCN(C)C)cc1,COc1ccc(C(N)C(=[OH+])NCN(C)C)cc1,9.882
2-thienyl,CN(C)CNC(=O)C(N)c1cccs1,CN(C)CNC(=[OH+])C(N)c1cccs1,9.984
allyl,C=CCC(N)C(=O)NCN(C)C,C=CCC(N)C(=[OH+])NCN(C)C,10.001
cyclopropyl,CN(C)CNC(=O)C(N)C1CC1,CN(C)CNC(=[OH+])C(N)C1CC1,10.110